Calculated conformers (isolated molecules, atoms numbered as in the SMILES, hydrogens last, ±0.4 kJ/mol)

CP(C)[C@H]1CNCSC1

conformer	shape	relative energy (kJ/mol)
1	C1-P2-C4-C5 170°; P2 on C4 equatorial	0.00
2	C1-P2-C4-C5 -83°; P2 on C4 equatorial	3.01
3	C1-P2-C4-C5 59°; P2 on C4 equatorial	4.61
4	C1-P2-C4-C5 63°	18.54
5	C1-P2-C4-C5 60°	21.51

O=[N+]([O-])C(=S)COc1ccccc1

conformer	shape	relative energy (kJ/mol)
1	O1-N2-C4-S5 -65°; N2-C4-C6-O7 174°; C4-C6-O7-C8 -77°; C6-O7-C8-C9 -180°	0.00
2	O1-N2-C4-S5 -69°; N2-C4-C6-O7 -39°; C4-C6-O7-C8 -75°; C6-O7-C8-C9 177°	0.34
3	O1-N2-C4-S5 120°; N2-C4-C6-O7 -48°; C4-C6-O7-C8 172°; C6-O7-C8-C9 -175°	2.10

CC(=O)NCSCNC(C)=O

conformer	shape	relative energy (kJ/mol)
1	C1-C2-N4-C5 -177°; C2-N4-C5-S6 90°; N4-C5-S6-C7 57°; C5-S6-C7-N8 63°; S6-C7-N8-C9 -101°; hydrogen bond N4-H···O11 2.02 Å	0.00
2	C1-C2-N4-C5 177°; C2-N4-C5-S6 -100°; N4-C5-S6-C7 64°; C5-S6-C7-N8 58°; S6-C7-N8-C9 88°; hydrogen bond N8-H···O3 2.04 Å	1.16
3	C1-C2-N4-C5 -172°; C2-N4-C5-S6 125°; N4-C5-S6-C7 -54°; C5-S6-C7-N8 -54°; S6-C7-N8-C9 124°	5.21
4	C1-C2-N4-C5 173°; C2-N4-C5-S6 -102°; N4-C5-S6-C7 80°; C5-S6-C7-N8 -63°; S6-C7-N8-C9 -66°; hydrogen bond N8-H···O3 2.03 Å	9.06
5	C1-C2-N4-C5 -178°; C2-N4-C5-S6 82°; N4-C5-S6-C7 -98°; C5-S6-C7-N8 -66°; S6-C7-N8-C9 140°	24.17

COCC[C@](O)(OC)c1ccc(C#N)cc1

conformer	shape	relative energy (kJ/mol)
1	C1-O2-C3-C4 176°; O2-C3-C4-C5 -62°; C3-C4-C5-O6 65°; C4-C5-O6-H24 -38°; C4-C5-O7-C8 176°; hydrogen bond O6-H···O2 1.86 Å	0.00
2	C1-O2-C3-C4 -175°; O2-C3-C4-C5 72°; C3-C4-C5-O6 -53°; C4-C5-O6-H24 5°; C4-C5-O7-C8 175°; hydrogen bond O6-H···O2 1.89 Å	9.63
3	C1-O2-C3-C4 72°; O2-C3-C4-C5 45°; C3-C4-C5-O6 24°; C4-C5-O6-H24 -55°; C4-C5-O7-C8 176°; hydrogen bond O6-H···O2 1.97 Å	16.46
4	C1-O2-C3-C4 -175°; O2-C3-C4-C5 62°; C3-C4-C5-O6 -67°; C4-C5-O6-H24 30°; C4-C5-O7-C8 63°; hydrogen bond O6-H···O2 1.88 Å	16.88

C=C(C)[C@H]1C(=O)N[C@H]1c1ccc(Cl)cc1

conformer	shape	relative energy (kJ/mol)
1	C1-C2-C4-C5 6°; N7-C8-C9-C10 -148°	0.00
2	C1-C2-C4-C5 148°; N7-C8-C9-C10 176°	4.31

C=C(C)[C@H]1C(=O)N[C@@H]1c1ccc(Cl)cc1

conformer	shape	relative energy (kJ/mol)
1	C1-C2-C4-C5 142°; N7-C8-C9-C10 158°	0.00
2	C1-C2-C4-C5 9°; N7-C8-C9-C10 -34°	0.32